# Conformers of COC(=O)c1nc2cc(F)ccc2c2nnsc12, computed (gas phase, atoms numbered as in the SMILES, hydrogens last, machine-learned potential, ±0.1 kcal/mol)

conformer	shape	ΔE (kcal/mol)
1	C1-O2-C3-O4 0°; O2-C3-C5-N6 0°	0.00
2	C1-O2-C3-O4 0°; O2-C3-C5-N6 -179°	2.30